## Conformers (computed, gas phase, atoms numbered as in the SMILES, hydrogens last, machine-learned potential, ±0.4 kJ/mol)

### C=C[C@H]1CC[C@@H](NC)CC1

conformer: shape | energy above the lowest (kJ/mol)
1: C1-C2-C3-C4 118°; C5-C6-N7-C8 -166°; C2 on C3 axial; N7 on C6 equatorial | 0.00
2: C1-C2-C3-C4 -135°; C5-C6-N7-C8 -64°; C2 on C3 axial; N7 on C6 equatorial | 2.54
3: C1-C2-C3-C4 118°; C5-C6-N7-C8 -65°; C2 on C3 axial; N7 on C6 equatorial | 2.80
4: C1-C2-C3-C4 118°; C5-C6-N7-C8 64°; C2 on C3 axial; N7 on C6 equatorial | 8.09
5: C1-C2-C3-C4 115°; C5-C6-N7-C8 -80° | 17.82

### c1cc(OC[C@@]23CCC[C@@H]4CCCC[C@@]42CCNC3)co1

1: C2-C3-O4-C5 179°; C3-O4-C5-C6 178°; O4-C5-C6-C7 49°; C5 on C6 axial; C19 on C6 equatorial; C11 on C10 equatorial; C14 on C15 axial; C16 on C15 equatorial; C5 on C6 axial; C7 on C6 equatorial; C14 on C15 axial; C10 on C15 equatorial; C9 on C10 axial; C16 on C15 axial; C6 on C15 equatorial | 0.00
2: C2-C3-O4-C5 -178°; C3-O4-C5-C6 180°; O4-C5-C6-C7 54°; C5 on C6 axial; C19 on C6 equatorial; C11 on C10 equatorial; C14 on C15 axial; C16 on C15 equatorial; C5 on C6 axial; C7 on C6 equatorial; C14 on C15 axial; C10 on C15 equatorial; C9 on C10 axial; C16 on C15 axial; C6 on C15 equatorial | 0.18
3: C2-C3-O4-C5 167°; C3-O4-C5-C6 110°; O4-C5-C6-C7 44°; C5 on C6 axial; C19 on C6 equatorial; C11 on C10 equatorial; C14 on C15 axial; C16 on C15 equatorial; C5 on C6 axial; C7 on C6 equatorial; C14 on C15 axial; C10 on C15 equatorial; C9 on C10 axial; C16 on C15 axial; C6 on C15 equatorial | 4.50
4: C2-C3-O4-C5 0°; C3-O4-C5-C6 178°; O4-C5-C6-C7 52°; C5 on C6 axial; C19 on C6 equatorial; C11 on C10 equatorial; C14 on C15 axial; C16 on C15 equatorial; C5 on C6 axial; C7 on C6 equatorial; C14 on C15 axial; C10 on C15 equatorial; C9 on C10 axial; C16 on C15 axial; C6 on C15 equatorial | 7.74
5: C2-C3-O4-C5 8°; C3-O4-C5-C6 178°; O4-C5-C6-C7 57°; C5 on C6 axial; C19 on C6 equatorial; C11 on C10 equatorial; C14 on C15 axial; C16 on C15 equatorial; C5 on C6 axial; C7 on C6 equatorial; C14 on C15 axial; C10 on C15 equatorial; C9 on C10 axial; C16 on C15 axial; C6 on C15 equatorial | 10.82

### c1cc(OC[C@@]23CCC[C@@H]4CCCC[C@]42CCNC3)co1

1: C2-C3-O4-C5 -179°; C3-O4-C5-C6 -180°; O4-C5-C6-C7 -63° | 0.00
2: C2-C3-O4-C5 -179°; C3-O4-C5-C6 180°; O4-C5-C6-C7 -61° | 19.02
3: C2-C3-O4-C5 -180°; C3-O4-C5-C6 -180°; O4-C5-C6-C7 58° | 22.54
4: C2-C3-O4-C5 -179°; C3-O4-C5-C6 -180°; O4-C5-C6-C7 178° | 24.22
5: C2-C3-O4-C5 179°; C3-O4-C5-C6 -180°; O4-C5-C6-C7 169° | 24.25